## Bond strengths (calculated, gas phase, 298.15 K, some bonds left out, ±2 kJ/mol)

### COP(=O)(OC)OCC(=O)O

bond: radicals formed | bond dissociation enthalpy (kJ/mol)
- C-O: COP([O])(=O)OC + [CH2]C(=O)O | 359
- C-C: [CH2]OP(=O)(OC)OC + O=[C]O | 380
- C-O: [CH3] (methyl radical) + COP([O])(=O)OCC(=O)O | 387
- C-H: COP(=O)(OC)O[CH]C(=O)O + [H] (hydrogen atom) | 398
- C-H: [CH2]OP(=O)(OC)OCC(=O)O + [H] (hydrogen atom) | 420
- C-O: COP(=O)(OC)OC[C]=O + [OH] (hydroxyl radical) | 459
- O-H: COP(=O)(OC)OCC([O])=O + [H] (hydrogen atom) | 471
- O-P: CO[P](=O)OC + [O]CC(=O)O | 478
- O-P: C[O] (methoxy radical) + CO[P](=O)OCC(=O)O | 478

### CSCNC(=O)OCS(C)(=O)=O

- C-S: [CH2]OC(=O)NCSC + C[S](=O)=O | 287
- C-S: C[S] + [CH2]NC(=O)OCS(C)(=O)=O | 289
- C-S: CSCNC(=O)OC[S](=O)=O + [CH3] (methyl radical) | 301
- C-S: [CH3] (methyl radical) + CS(=O)(=O)COC(=O)NC[S] | 320
- C-O: CSCNC([O])=O + [CH2]S(C)(=O)=O | 375
- C-N: [CH2]SC + CS(=O)(=O)COC([NH])=O | 386
- C-H: CS[CH]NC(=O)OCS(C)(=O)=O + [H] (hydrogen atom) | 391
- C-H: [CH2]SCNC(=O)OCS(C)(=O)=O + [H] (hydrogen atom) | 401
- C-H: CSCNC(=O)O[CH]S(C)(=O)=O + [H] (hydrogen atom) | 416
- C-O: CSCN[C]=O + CS(=O)(=O)C[O] | 422
- C-H: [CH2]S(=O)(=O)COC(=O)NCSC + [H] (hydrogen atom) | 437
- C-N: CSC[NH] + CS(=O)(=O)CO[C]=O | 440
- N-H: CSC[N]C(=O)OCS(C)(=O)=O + [H] (hydrogen atom) | 457

### OCCc1sccc1Cl

- C-C: [CH2]O + [CH2]c1sccc1Cl | 304
- C-H: OC[CH]c1sccc1Cl + [H] (hydrogen atom) | 361
- C-H: O[CH]Cc1sccc1Cl + [H] (hydrogen atom) | 401
- C-O: [OH] (hydroxyl radical) + [CH2]Cc1sccc1Cl | 402
- C-Cl: OCCc1[c]ccs1 + [Cl] (chlorine atom) | 413
- O-H: [O]CCc1sccc1Cl + [H] (hydrogen atom) | 443
- C-C: [CH2]CO + Clc1[c]scc1 | 469
- C-H: OCCc1sc[c]c1Cl + [H] (hydrogen atom) | 489
- C-H: OCCc1s[c]cc1Cl + [H] (hydrogen atom) | 493

### O=C1CC(Cc2ccccc2)CN1Br

- Br-N: O=C1CC(Cc2ccccc2)C[N]1 + [Br] (bromine atom) | 230
- C-C: O=C1C[CH]CN1Br + [CH2]c1ccccc1 (benzyl radical) | 323
- C-H: O=C1CC([CH]c2ccccc2)CN1Br + [H] (hydrogen atom) | 371
- C-H: O=C1CC(Cc2ccccc2)[CH]N1Br + [H] (hydrogen atom) | 395
- C-H: O=C1[CH]C(Cc2ccccc2)CN1Br + [H] (hydrogen atom) | 400
- C-H: O=C1C[C](Cc2ccccc2)CN1Br + [H] (hydrogen atom) | 407
- C-C: [CH2]C1CC(=O)N(Br)C1 + [c]1ccccc1 (phenyl radical) | 433
- C-H: O=C1CC(Cc2[c]cccc2)CN1Br + [H] (hydrogen atom) | 471
- C-H: O=C1CC(Cc2c[c]ccc2)CN1Br + [H] (hydrogen atom) | 472
- C-H: O=C1CC(Cc2cc[c]cc2)CN1Br + [H] (hydrogen atom) | 473

### C=Cc1nc(S)cs1

- S-H: C=Cc1nc([S])cs1 + [H] (hydrogen atom) | 334
- C-S: C=Cc1n[c]cs1 + [SH] (sulfanyl radical) | 375
- C-H: C=[C]c1nc(S)cs1 + [H] (hydrogen atom) | 434
- C-H: [CH]=Cc1nc(S)cs1 + [H] (hydrogen atom) | 467
- C-H: C=Cc1nc(S)[c]s1 + [H] (hydrogen atom) | 499

### CSc1c(CCc2cc[nH]c2)ccc2ocnc12

- C-S: [CH3] (methyl radical) + [S]c1c(CCc2cc[nH]c2)ccc2ocnc12 | 283
- C-C: [CH2]c1ccc2ocnc2c1SC + [CH2]c1cc[nH]c1 | 284
- C-S: C[S] + [c]1c(CCc2cc[nH]c2)ccc2ocnc12 | 370
- C-H: CSc1c([CH]Cc2cc[nH]c2)ccc2ocnc12 + [H] (hydrogen atom) | 376
- C-H: CSc1c(C[CH]c2cc[nH]c2)ccc2ocnc12 + [H] (hydrogen atom) | 377
- N-H: CSc1c(CCC2=C[N]C=C2)ccc2ocnc12 + [H] (hydrogen atom) | 392
- C-H: [CH2]Sc1c(CCc2cc[nH]c2)ccc2ocnc12 + [H] (hydrogen atom) | 398
- C-C: CSc1[c]ccc2ocnc12 + [CH2]Cc1cc[nH]c1 | 442
- C-C: [CH2]Cc1ccc2ocnc2c1SC + [c]1cc[nH]c1 | 463
- C-H: CSc1c(CCc2cc[nH]c2)[c]cc2ocnc12 + [H] (hydrogen atom) | 472
- C-H: CSc1c(CCc2cc[nH]c2)c[c]c2ocnc12 + [H] (hydrogen atom) | 481
- C-H: CSc1c(CCc2cc[nH]c2)ccc2o[c]nc12 + [H] (hydrogen atom) | 494
- C-H: CSc1c(CCc2[c]c[nH]c2)ccc2ocnc12 + [H] (hydrogen atom) | 498
- C-H: CSc1c(CCc2c[c][nH]c2)ccc2ocnc12 + [H] (hydrogen atom) | 500
- C-H: CSc1c(CCc2[c][nH]cc2)ccc2ocnc12 + [H] (hydrogen atom) | 503

### NC(=O)c1cc(S)oc1Cc1ccccc1

- S-H: NC(=O)c1cc([S])oc1Cc1ccccc1 + [H] (hydrogen atom) | 304
- C-H: NC(=O)c1cc(S)oc1[CH]c1ccccc1 + [H] (hydrogen atom) | 348
- C-C: [CH2]c1oc(S)cc1C(N)=O + [c]1ccccc1 (phenyl radical) | 367
- C-S: NC(=O)c1c[c]oc1Cc1ccccc1 + [SH] (sulfanyl radical) | 399
- C-N: [NH2] (amino radical) + O=[C]c1cc(S)oc1Cc1ccccc1 | 416
- C-C: NC(=O)c1[c]oc(S)c1 + [CH2]c1ccccc1 (benzyl radical) | 434
- C-C: N[C]=O + Sc1c[c]c(Cc2ccccc2)o1 | 459
- N-H: [NH]C(=O)c1cc(S)oc1Cc1ccccc1 + [H] (hydrogen atom) | 465
- C-H: NC(=O)c1cc(S)oc1Cc1c[c]ccc1 + [H] (hydrogen atom) | 470
- C-H: NC(=O)c1cc(S)oc1Cc1[c]cccc1 + [H] (hydrogen atom) | 472
- C-H: NC(=O)c1cc(S)oc1Cc1cc[c]cc1 + [H] (hydrogen atom) | 472
- C-H: NC(=O)c1[c]c(S)oc1Cc1ccccc1 + [H] (hydrogen atom) | 499

### CC(=O)CNS(=O)(=O)c1ccccc1

- N-S: CC(=O)C[NH] + O=[S](=O)c1ccccc1 | 313
- C-C: C[C]=O (acetyl radical) + [CH2]NS(=O)(=O)c1ccccc1 | 335
- C-H: CC(=O)[CH]NS(=O)(=O)c1ccccc1 + [H] (hydrogen atom) | 347
- C-N: [CH2]C(C)=O + [NH]S(=O)(=O)c1ccccc1 | 355
- C-S: CC(=O)CN[S](=O)=O + [c]1ccccc1 (phenyl radical) | 358
- C-C: [CH3] (methyl radical) + O=[C]CNS(=O)(=O)c1ccccc1 | 364
- C-H: [CH2]C(=O)CNS(=O)(=O)c1ccccc1 + [H] (hydrogen atom) | 405
- N-H: CC(=O)C[N]S(=O)(=O)c1ccccc1 + [H] (hydrogen atom) | 440
- C-H: CC(=O)CNS(=O)(=O)c1c[c]ccc1 + [H] (hydrogen atom) | 473
- C-H: CC(=O)CNS(=O)(=O)c1cc[c]cc1 + [H] (hydrogen atom) | 473
- C-H: CC(=O)CNS(=O)(=O)c1[c]cccc1 + [H] (hydrogen atom) | 477